Relaxed molecules: calculated positions (Å); atoms in the order of the SMILES, hydrogens last

atom  x (Å)   y (Å)   z (Å)
C1    -2.870  -3.855  -1.538
O2    -1.564  -3.461  -1.979
C3    -1.153  -2.281  -1.499
O4    -1.798  -1.595  -0.752
C5    0.227   -1.954  -2.021
C6    0.652   -0.573  -1.574
O7    0.361   0.424   -2.186
S8    1.600   -0.604  -0.085
C9    1.812   1.166   0.209
C10   0.845   1.780   1.227
C11   1.214   3.259   1.343
C12   -0.599  1.649   0.752
C13   1.010   1.109   2.588
H14   -3.054  -4.818  -2.001
H15   -2.892  -3.938  -0.455
H16   -3.609  -3.126  -1.858
H17   0.918   -2.720  -1.672
H18   0.205   -1.981  -3.110
H19   1.702   1.642   -0.766
H20   2.842   1.288   0.546
H21   1.110   3.762   0.380
H22   0.557   3.758   2.056
H23   2.243   3.384   1.685
H24   -1.269  2.120   1.473
H25   -0.736  2.135   -0.214
H26   -0.894  0.606   0.647
H27   2.041   1.182   2.938
H28   0.735   0.055   2.541
H29   0.368   1.591   3.325

SMILES: COC(=O)CC(=O)SCC(C)(C)C

atom  x (Å)   y (Å)   z (Å)
O1    -2.342  0.815   -0.772
C2    -1.607  1.621   0.124
C3    -0.230  1.034   0.458
C4    0.610   0.905   -0.774
C5    1.122   -0.244  -1.213
C6    0.949   -1.543  -0.495
S7    2.579   -2.275  -0.072
C8    0.097   -1.432  0.726
C9    -0.396  -0.273  1.170
H10   -2.306  -0.090  -0.449
H11   -1.488  2.588   -0.365
H12   -2.163  1.779   1.054
H13   0.240   1.752   1.142
H14   0.776   1.810   -1.345
H15   1.714   -0.269  -2.118
H16   0.536   -2.294  -1.174
H17   2.958   -1.275  0.734
H18   -0.071  -2.346  1.283
H19   -0.980  -0.262  2.084

SMILES: OC[C@@H]1C=C[C@@H](S)C=C1

atom  x (Å)   y (Å)   z (Å)
C1    -0.363  -2.036  -1.068
C2    -0.897  -1.236  -0.144
C3    -2.177  -0.484  -0.357
C4    -0.266  -1.040  1.197
C5    1.114   -1.665  1.467
O6    1.583   -2.770  1.419
N7    1.645   -0.452  1.809
C8    0.451   0.335   1.485
C9    0.605   1.247   0.361
C10   0.737   2.002   -0.571
C11   0.897   2.898   -1.712
H12   -0.848  -2.162  -2.026
H13   0.545   -2.591  -0.880
H14   -2.576  -0.662  -1.353
H15   -2.021  0.589   -0.234
H16   -2.927  -0.790  0.375
H17   -0.972  -1.275  1.995
H18   2.603   -0.163  1.927
H19   0.048   0.861   2.351
H20   0.518   3.891   -1.480
H21   0.356   2.515   -2.575
H22   1.948   2.987   -1.981

SMILES: C=C(C)[C@H]1C(=O)N[C@H]1C#CC

atom  x (Å)   y (Å)   z (Å)
N1    0.995   1.545   -1.219
C2    1.254   0.124   -1.198
C3    -0.067  -0.660  -1.245
C4    -0.938  -0.411  -0.053
C5    -1.872  0.577   0.114
C6    -2.485  0.555   1.397
C7    -2.006  -0.452  2.185
S8    -0.814  -1.372  1.371
C9    2.105   -0.314  -0.015
O10   2.543   0.411   0.836
O11   2.340   -1.644  -0.035
H12   1.868   2.054   -1.163
H13   0.476   1.797   -0.386
H14   1.820   -0.144  -2.094
H15   0.150   -1.723  -1.344
H16   -0.597  -0.337  -2.139
H17   -2.110  1.288   -0.664
H18   -3.247  1.248   1.716
H19   -2.293  -0.704  3.190
H20   2.877   -1.838  0.744

SMILES: N[C@H](Cc1cccs1)C(=O)O

atom  x (Å)   y (Å)   z (Å)
F1    0.199   -1.505  2.855
C2    -0.087  -0.576  1.897
Cl3   -1.634  0.193   2.308
C4    -0.154  -1.266  0.556
C5    -0.399  -0.321  -0.593
O6    0.695   0.616   -0.597
C7    0.657   1.526   -1.578
F8    -0.449  2.275   -1.542
F9    0.702   0.967   -2.792
F10   1.704   2.321   -1.447
H11   0.667   0.203   1.938
H12   -0.950  -2.010  0.587
H13   0.795   -1.783  0.411
H14   -1.335  0.222   -0.468
H15   -0.412  -0.863  -1.537

SMILES: F[C@H](Cl)CCOC(F)(F)F

atom  x (Å)   y (Å)   z (Å)
C1    -1.426  0.376   3.054
O2    -0.824  -0.512  2.102
C3    -0.135  0.104   1.141
O4    0.022   1.297   1.058
C5    0.416   -0.854  0.182
C6    0.539   -2.063  -0.274
C7    1.180   -0.984  -1.084
S8    0.328   -0.493  -2.610
C9    0.732   1.252   -2.465
O10   -1.115  -0.634  -2.295
H11   -2.105  1.059   2.550
H12   -1.963  -0.263  3.745
H13   -0.659  0.947   3.571
H14   0.328   -3.113  -0.203
H15   2.259   -0.864  -1.135
H16   0.361   1.615   -1.509
H17   0.248   1.763   -3.294
H18   1.813   1.371   -2.535

SMILES: COC(=O)C1=C[C@H]1[S@](C)=O

atom  x (Å)   y (Å)   z (Å)
C1    -2.753  0.510   2.689
C2    -1.496  0.587   2.254
C3    -0.973  0.043   0.951
C4    -2.061  -0.445  0.047
C5    -2.161  -1.693  -0.410
C6    -0.131  1.120   0.253
C7    0.627   0.605   -0.981
C8    1.535   -0.487  -0.612
C9    2.292   -1.368  -0.282
C10   3.207   -2.437  0.108
C11   1.387   1.729   -1.631
C12   1.107   2.215   -2.838
H13   -3.035  0.930   3.643
H14   -3.525  0.022   2.111
H15   -0.755  1.079   2.877
H16   -0.305  -0.795  1.177
H17   -2.796  0.295   -0.257
H18   -1.440  -2.449  -0.128
H19   -2.960  -1.987  -1.075
H20   0.594   1.525   0.964
H21   -0.776  1.945   -0.057
H22   -0.102  0.219   -1.698
H23   2.817   -2.988  0.961
H24   3.354   -3.139  -0.712
H25   4.179   -2.030  0.383
H26   2.193   2.156   -1.045
H27   1.666   3.040   -3.255
H28   0.312   1.795   -3.439

SMILES: C=CC(C=C)C[C@H](C#CC)C=C

atom  x (Å)   y (Å)   z (Å)
C1    1.725   -4.225  -0.665
C2    1.442   -3.052  -0.718
C3    1.130   -1.670  -0.810
C4    0.315   -1.032  0.043
C5    0.045   0.417   -0.124
O6    0.542   1.058   -1.033
C7    -0.881  1.053   0.884
C8    -1.024  2.549   0.681
O9    -1.613  2.859   -0.566
H10   1.969   -5.257  -0.612
H11   1.577   -1.100  -1.616
H12   -0.158  -1.555  0.864
H13   -0.508  0.825   1.886
H14   -1.856  0.564   0.796
H15   -0.046  3.028   0.778
H16   -1.679  2.963   1.445
H17   -0.980  2.578   -1.232

SMILES: C#C/C=C/C(=O)CCO